Calculated reaction energies (gas phase, 298.15 K, machine-learned potential, ±3 kJ/mol)

reaction	type	reaction enthalpy (kJ/mol)
CCOC1CCCN1 + methane, C → ethane, CC + COC1CCCN1	exchange of groups with methane	23.9
CCOC1CCCO1 + chlorine, ClCl → CCOC1CCC(Cl)O1 + hydrogen chloride, Cl	chlorination of a saturated carbon	-143.6
CCOC1CCCSC1 + chlorine, ClCl → CC(Cl)OC1CCCSC1 + hydrogen chloride, Cl	chlorination of a saturated carbon	-146.5
CCOC1CCNC1 + chlorine, ClCl → CCOC1(Cl)CCNC1 + hydrogen chloride, Cl	chlorination of a saturated carbon	-145.2
CCOC1CCOCC1 + chlorine, ClCl → CCOC1(Cl)CCOCC1 + hydrogen chloride, Cl	chlorination of a saturated carbon	-149.5
CCOC1CCS1 + chlorine, ClCl → CCOC1CC(Cl)S1 + hydrogen chloride, Cl	chlorination of a saturated carbon	-124.8
CCOC1CCSCN1 + chlorine, ClCl → CCOC1CCSC(Cl)N1 + hydrogen chloride, Cl	chlorination of a saturated carbon	-119.5
CCOC1CNCN1 + methane, C → ethane, CC + COC1CNCN1	exchange of groups with methane	23.9